## Geometry and vibrations, computed (isolated molecules, Å, at the energy minimum)

### CO[C@H]1C[C@@H](C=O)OC1=O, C6H8O4

18
C6H8O4
C 0.667 -0.278 -0.631
O 0.251 -1.144 0.405
C -1.133 1.227 -0.515
C 1.096 1.048 0.001
C -2.052 0.684 0.565
C -0.564 0.122 -1.408
H 1.474 -0.716 -1.221
O -3.101 0.161 0.295
H -1.262 -0.699 -1.543
H -1.673 1.988 -1.075
H 0.889 -2.329 1.906
H 1.835 -0.832 1.727
H 2.050 -2.161 0.568
C 1.326 -1.636 1.195
H -1.699 0.813 1.601
O 2.170 1.361 0.420
H -0.283 0.533 -2.376
O 0.007 1.857 0.088

Vibrational wavenumbers, cm⁻¹: 58, 87, 105, 121, 185, 226, 281, 325, 395, 413, 480, 521, 717, 732, 764, 852, 873, 910, 974, 1017, 1037, 1094, 1103, 1142, 1184, 1192, 1212, 1240, 1282, 1320, 1347, 1349, 1372, 1404, 1483, 1485, 1502, 1519, 1789, 1852, 2969, 3024, 3073, 3087, 3098, 3109, 3155, 3159
Zero-point energy: 368.5 kJ/mol
Entropy at 298.15 K (vibrations below 60 cm^-1 counted as 60): 406.3 J/(mol K)
Rotational constants (GHz): 2.005, 1.172, 0.927

### CO[C@H]1C[C@@H](CO)C(=O)O1, C6H10O4

20
C6H10O4
H -3.154 0.729 1.174
O -2.185 -0.144 -0.440
O -0.585 0.486 1.104
C 2.408 0.395 -0.881
C 1.320 -0.268 -0.048
H -1.227 -1.431 0.814
O 3.523 0.752 -0.099
C 0.087 -0.730 -0.808
H 1.983 1.267 -1.392
H -0.118 -0.066 -1.649
C -1.038 -0.548 0.196
H 1.770 -1.086 0.520
C -3.306 -0.052 0.430
C 0.739 0.701 0.961
H 3.190 1.306 0.617
H 2.762 -0.299 -1.641
H -3.478 -1.006 0.933
H -4.161 0.191 -0.190
H 0.145 -1.751 -1.173
O 1.323 1.555 1.570

Vibrational wavenumbers, cm⁻¹: 48, 106, 116, 148, 185, 215, 270, 314, 344, 456, 508, 552, 564, 636, 670, 728, 792, 910, 955, 1004, 1037, 1064, 1092, 1119, 1137, 1181, 1189, 1202, 1207, 1230, 1267, 1284, 1333, 1364, 1389, 1400, 1428, 1457, 1486, 1500, 1501, 1519, 1521, 1826, 3002, 3022, 3026, 3053, 3070, 3098, 3108, 3143, 3164, 3760
Zero-point energy: 434.9 kJ/mol
Entropy at 298.15 K (vibrations below 60 cm^-1 counted as 60): 407.4 J/(mol K)
Rotational constants (GHz): 3.237, 0.782, 0.665

### CO[C@H]1C[C@H](CO)OC1=O, C6H10O4

20
C6H10O4
H 3.507 -1.204 1.106
H -0.886 -0.151 1.655
H 3.367 -1.014 -0.657
C 2.992 -0.675 0.311
H -3.177 -0.431 0.713
O -0.389 1.348 0.334
H 1.238 -0.682 -1.567
H -2.482 1.729 -0.942
O 1.476 1.916 -0.771
O -2.940 0.899 -0.785
C 0.717 1.070 -0.397
H -0.665 -1.907 -0.000
C -0.608 -0.888 -0.373
H 3.172 0.396 0.403
C 0.819 -0.445 -0.587
C -2.595 0.468 0.514
H -2.859 1.219 1.262
H -1.175 -0.798 -1.299
C -1.125 0.137 0.631
O 1.613 -0.988 0.447

Vibrational wavenumbers, cm⁻¹: 63, 78, 111, 149, 187, 237, 254, 287, 333, 392, 410, 511, 624, 653, 725, 744, 856, 875, 912, 955, 997, 1029, 1072, 1098, 1133, 1147, 1191, 1209, 1219, 1242, 1251, 1302, 1328, 1362, 1378, 1387, 1417, 1428, 1483, 1485, 1501, 1504, 1520, 1842, 3020, 3039, 3060, 3074, 3083, 3096, 3107, 3148, 3155, 3828
Zero-point energy: 433.6 kJ/mol
Entropy at 298.15 K (vibrations below 60 cm^-1 counted as 60): 411.8 J/(mol K)
Rotational constants (GHz): 2.699, 0.901, 0.767

### CO[C@H]1C[C@@H](F)C(=O)O1, C5H7FO3

16
C5H7FO3
C 0.689 1.417 -1.064
H 1.862 0.805 0.657
C -0.746 0.965 -1.352
C -0.488 -2.260 0.777
O -1.393 1.185 -2.328
H -0.672 0.127 1.652
H -1.315 -2.250 0.069
H 0.613 2.026 0.985
F 1.540 0.645 -1.829
C -0.174 0.050 0.684
C 0.858 1.135 0.410
O -1.213 0.258 -0.291
O 0.410 -1.188 0.522
H 0.829 2.455 -1.351
H 0.082 -3.175 0.664
H -0.879 -2.195 1.795

Vibrational wavenumbers, cm⁻¹: 70, 80, 126, 203, 245, 276, 379, 415, 496, 536, 684, 733, 798, 828, 910, 962, 985, 1043, 1070, 1113, 1169, 1185, 1188, 1223, 1269, 1304, 1352, 1375, 1404, 1414, 1469, 1485, 1501, 1521, 1868, 3024, 3062, 3090, 3107, 3128, 3163, 3166
Zero-point energy: 325.5 kJ/mol
Entropy at 298.15 K (vibrations below 60 cm^-1 counted as 60): 380.6 J/(mol K)
Rotational constants (GHz): 2.519, 1.379, 1.148